## Calculated vibrations (isolated molecules, harmonic)

### O=[N+]([O-])c1ccc(/C=C(\O)Cc2ccco2)cc1, C13H11NO4

Vibrational wavenumbers, cm⁻¹: 21, 30, 54, 60, 63, 86, 140, 169, 220, 238, 301, 332, 338, 360, 419, 421, 477, 491, 529, 564, 607, 612, 639, 644, 704, 710, 744, 766, 780, 822, 832, 840, 854, 874, 882, 884, 898, 911, 933, 958, 985, 1002, 1031, 1034, 1095, 1128, 1135, 1166, 1182, 1192, 1208, 1235, 1240, 1284, 1334, 1336, 1346, 1372, 1385, 1415, 1420, 1451, 1464, 1535, 1555, 1576, 1644, 1646, 1652, 1736, 3029, 3134, 3182, 3186, 3230, 3234, 3253, 3261, 3272, 3297, 3764
Zero-point energy: 6.003 eV
Entropy at 298.15 K (vibrations below 60 cm^-1 counted as 60): 527.4 J/(mol K)
Rotational constants (GHz): 1.463, 0.140, 0.134

### O=[N+]([O-])c1ccc(C/C(O)=C/B(O)O)cc1, C9H10BNO5

Vibrational wavenumbers, cm⁻¹: 18, 24, 46, 56, 90, 109, 162, 175, 228, 278, 323, 363, 368, 384, 417, 464, 489, 498, 529, 536, 566, 631, 641, 653, 681, 716, 738, 773, 800, 829, 847, 849, 870, 888, 932, 960, 984, 995, 1008, 1036, 1037, 1120, 1134, 1154, 1177, 1199, 1228, 1312, 1330, 1336, 1347, 1365, 1387, 1445, 1451, 1462, 1482, 1535, 1584, 1649, 1656, 1683, 3058, 3125, 3169, 3186, 3201, 3235, 3235, 3646, 3863, 3900
Zero-point energy: 5.309 eV
Entropy at 298.15 K (vibrations below 60 cm^-1 counted as 60): 510.9 J/(mol K)
Rotational constants (GHz): 1.232, 0.200, 0.196

### O=[N+]([O-])c1ccc(C/C(O)=C\C(F)F)cc1, C10H9F2NO3

Vibrational wavenumbers, cm⁻¹: 12, 27, 30, 52, 60, 127, 144, 153, 240, 294, 328, 359, 380, 416, 435, 446, 482, 490, 529, 537, 580, 612, 641, 678, 718, 762, 823, 827, 851, 865, 878, 910, 953, 985, 998, 1036, 1060, 1097, 1122, 1134, 1168, 1174, 1201, 1223, 1228, 1280, 1324, 1339, 1349, 1372, 1387, 1401, 1450, 1469, 1486, 1537, 1587, 1651, 1657, 1739, 3073, 3116, 3136, 3171, 3185, 3194, 3236, 3236, 3820
Zero-point energy: 4.976 eV
Entropy at 298.15 K (vibrations below 60 cm^-1 counted as 60): 510.4 J/(mol K)
Rotational constants (GHz): 1.149, 0.226, 0.199

### O=[N+]([O-])c1ccc(C/C(O)=C/[C@H]2CO2)cc1, C11H11NO4

Vibrational wavenumbers, cm⁻¹: 25, 36, 42, 57, 77, 124, 134, 224, 227, 284, 316, 352, 408, 411, 418, 443, 516, 529, 582, 641, 662, 677, 714, 753, 771, 778, 793, 831, 853, 867, 874, 891, 917, 953, 975, 986, 997, 1037, 1084, 1106, 1119, 1134, 1165, 1174, 1185, 1197, 1200, 1234, 1281, 1323, 1333, 1347, 1387, 1396, 1426, 1447, 1454, 1484, 1524, 1537, 1585, 1652, 1656, 1734, 3042, 3084, 3120, 3143, 3188, 3188, 3207, 3222, 3234, 3235, 3586
Zero-point energy: 5.678 eV
Entropy at 298.15 K (vibrations below 60 cm^-1 counted as 60): 503.6 J/(mol K)
Rotational constants (GHz): 1.261, 0.217, 0.206